# Geometry (calculated, isolated molecules, Å, at the energy minimum)

## C[C@H](S)Oc1ccnn1CCO, C7H12N2O2S

24
C7H12N2O2S
N -0.724 -0.205 0.896
H 0.453 -1.862 0.620
H 1.712 0.250 -4.130
C -0.362 -1.560 1.275
H 0.861 -0.894 2.903
H 2.140 -0.950 -2.898
C -0.437 0.435 -0.253
O 0.278 -0.218 -1.186
H -1.429 -0.613 3.361
C -1.640 1.709 1.060
C 0.066 -1.627 2.730
S 2.231 1.603 -1.617
H 0.060 1.266 -2.588
H -0.977 2.474 -0.934
H 1.516 2.397 -0.812
N -1.481 0.567 1.715
C 1.337 -0.326 -3.287
C -1.005 1.695 -0.195
H -2.206 2.505 1.511
C 0.836 0.603 -2.208
H 0.524 -0.966 -3.621
H -1.215 -2.220 1.113
O -1.008 -1.444 3.621
H 0.471 -2.619 2.923

Rotational constants (GHz): 1.483, 0.449, 0.403

## C[C@H](S)Oc1ncc(O)c(C(=O)O)c1[N+](=O)[O-], C8H8N2O6S

25
C8H8N2O6S
O -1.197 3.349 -1.389
N -1.026 -0.428 1.778
H -1.834 3.697 -0.739
H 0.513 1.934 -2.638
C -2.229 2.261 1.059
O -2.657 3.362 0.773
C 0.274 -0.280 -0.268
C 1.789 -2.062 -0.681
S 3.387 -1.245 -0.443
C -1.216 1.554 0.245
N 0.676 0.296 -1.389
H -3.292 2.141 2.582
C -0.666 0.316 0.568
C 0.169 1.480 -1.719
H 1.516 -1.983 -1.730
C 1.894 -3.496 -0.221
H 2.205 -3.535 0.822
O -1.904 -1.265 1.663
O -0.395 -0.173 2.788
C -0.771 2.159 -0.946
H 2.621 -4.029 -0.828
O 0.748 -1.477 0.110
O -2.640 1.591 2.128
H 3.112 -0.186 -1.212
H 0.923 -3.979 -0.312

Rotational constants (GHz): 0.730, 0.296, 0.231

## C[C@H](S)[Si](C)(C)c1cc(F)c(N)c([C@@H](N)C=O)c1, C12H19FN2OSSi

37
C12H19FN2OSSi
H 2.007 3.143 0.956
C 1.845 0.134 -0.046
H -0.754 0.691 -2.186
H 0.656 2.963 -1.751
S -1.368 1.861 -2.405
C 1.486 -2.275 -0.197
C -1.858 2.045 1.225
H -1.304 -3.709 -1.735
H -1.971 4.232 -0.822
H 1.143 2.667 2.416
C -0.970 4.273 -1.253
H -0.194 -3.486 2.319
H -2.200 3.054 1.457
H -1.821 1.483 2.159
H -1.054 4.702 -2.252
F 3.617 -1.355 -0.490
C -0.348 -0.764 0.258
H 2.559 0.946 -0.100
H 1.370 -4.189 -0.780
H -1.804 -2.844 0.417
H 0.671 4.127 1.548
H -0.365 4.948 -0.647
Si -0.182 2.092 0.411
C 1.022 3.102 1.423
N 2.009 -3.544 -0.335
H -2.600 1.584 0.573
C 0.123 -2.061 0.066
H -1.407 -0.635 0.452
N -0.774 -4.110 -0.975
C -0.335 2.883 -1.297
H -1.166 -5.012 -0.735
C -0.803 -3.244 0.193
C -0.458 -4.070 1.422
O -0.506 -5.274 1.439
C 2.305 -1.147 -0.241
C 0.484 0.360 0.210
H 2.947 -3.571 -0.697

Rotational constants (GHz): 0.540, 0.188, 0.173

## C[C@H](S)c1ccc2nsnc2c1, C8H8N2S2

20
C8H8N2S2
C -0.800 -0.581 -0.697
C 1.230 -1.199 0.697
H 2.595 -0.934 -0.947
C 0.259 1.089 0.723
H -0.286 -1.931 2.386
C -1.704 1.627 -0.682
S 0.449 -2.634 1.517
N -2.544 2.620 -1.018
H 1.889 -0.722 1.421
C -1.739 0.291 -1.162
H 2.801 -2.464 -0.080
N -0.801 3.313 0.626
H -0.817 -1.610 -1.030
H 1.009 1.400 1.436
C 2.069 -1.749 -0.452
C 0.209 -0.192 0.244
H 1.442 -2.251 -1.188
S -2.058 3.910 -0.185
H -2.498 -0.007 -1.870
C -0.705 2.024 0.262

Rotational constants (GHz): 2.114, 0.357, 0.341